Deprotonation enthalpies, computed (gas phase, 298.15 K, machine-learned potential, ±0.02 eV)

C=CC1C(=O)NC1CC

{"ion_formed": "C=CC1C(=O)[N-]C1CC", "atom": "N", "deprotonation_enthalpy_ev": 15.382}
{"ion_formed": "C=C[C-]1C(=O)NC1CC", "atom": "C", "deprotonation_enthalpy_ev": 15.509}

OCCN=CCCl

{"ion_formed": "[O-]CCN=CCCl", "atom": "O", "deprotonation_enthalpy_ev": 15.827}

CC#CC(N)C(=O)O

{"ion_formed": "CC#CC(N)C(=O)[O-]", "atom": "O", "deprotonation_enthalpy_ev": 14.640}
{"ion_formed": "CC#C[C-](N)C(=O)O", "atom": "C", "deprotonation_enthalpy_ev": 15.331}

CNC1CCOC1S

{"ion_formed": "CNC1CCOC1[S-]", "atom": "S", "deprotonation_enthalpy_ev": 14.971}